Bond strengths (calculated, isolated molecules, 298.15 K, from a machine-learned potential, ±0.02 eV):

N#CCC(O)CN

bond: radicals formed, bond dissociation enthalpy (eV)
C-C: [C]#N + [CH2]C(O)CN, 5.302
O-H: N#CCC([O])CN + [H], 4.690
N-H: N#CCC(O)C[NH] + [H], 4.363
C-O: N#CC[CH]CN + [OH], 4.311
C-H: N#CCC(O)[CH]N + [H], 4.093
C-H: N#C[CH]C(O)CN + [H], 4.078
C-H: N#CC[C](O)CN + [H], 4.069
C-N: [CH2]C(O)CC#N + [NH2], 3.878
C-C: N#CC[CH]O + [CH2]N, 3.630
C-C: [CH2]C#N + NC[CH]O, 3.467

CC(C)CNC(=O)NCC1CC1

C-H: CC(C)CNC(=O)NCC1[CH]C1 + [H], 4.706
C-H: CC(C)CNC(=O)NC[C]1CC1 + [H], 4.617
C-H: [CH2]C(C)CNC(=O)NCC1CC1 + [H], 4.394
N-H: CC(C)CNC(=O)[N]CC1CC1 + [H], 4.388
N-H: CC(C)C[N]C(=O)NCC1CC1 + [H], 4.380
C-H: C[C](C)CNC(=O)NCC1CC1 + [H], 4.227
C-N: CC(C)CN[C]=O + [NH]CC1CC1, 4.054
C-H: CC(C)[CH]NC(=O)NCC1CC1 + [H], 4.053
C-N: CC(C)C[NH] + O=[C]NCC1CC1, 4.050
C-C: [CH2]NC(=O)NCC(C)C + [CH]1CC1, 4.025
C-H: CC(C)CNC(=O)N[CH]C1CC1 + [H], 3.997
C-N: [CH2]C(C)C + [NH]C(=O)NCC1CC1, 3.933
C-C: [CH3] + C[CH]CNC(=O)NCC1CC1, 3.876
C-N: CC(C)CNC([NH])=O + [CH2]C1CC1, 3.789
C-C: C[CH]C + [CH2]NC(=O)NCC1CC1, 3.553

CC(=O)Nc1ccc2c(Cl)c[nH]c2c1

C-H: CC(=O)Nc1ccc2c(Cl)[c][nH]c2c1 + [H], 5.242
C-H: CC(=O)Nc1c[c]c2c(Cl)c[nH]c2c1 + [H], 4.955
C-H: CC(=O)Nc1[c]c2[nH]cc(Cl)c2cc1 + [H], 4.953
C-H: CC(=O)Nc1[c]cc2c(Cl)c[nH]c2c1 + [H], 4.918
C-N: CC([NH])=O + Clc1c[nH]c2c[c]ccc12, 4.796
C-Cl: CC(=O)Nc1ccc2[c]c[nH]c2c1 + [Cl], 4.425
C-H: [CH2]C(=O)Nc1ccc2c(Cl)c[nH]c2c1 + [H], 4.236
N-H: CC(=O)[N]c1ccc2c(Cl)c[nH]c2c1 + [H], 4.081
N-H: CC(=O)Nc1ccc2c(c1)[N]C=C2Cl + [H], 3.819
C-C: [CH3] + O=[C]Nc1ccc2c(Cl)c[nH]c2c1, 3.815
C-N: C[C]=O + [NH]c1ccc2c(Cl)c[nH]c2c1, 3.536